Bonds broken and formed, computed (gas phase, 298.15 K, bond dissociation enthalpies in kcal/mol, machine-learned potential, ±0.6 kcal/mol)

COC(=O)c1cnc(C2CC2)nc1 + chlorine (ClCl) → hydrogen chloride (Cl) + COC(=O)c1cnc(C2(Cl)CC2)nc1: ΔH -25.3 kcal/mol
  broken: H-C in COC(=O)c1cnc(C2CC2)nc1 103.0, Cl-Cl in chlorine (ClCl) 57.8
  formed: H-Cl in hydrogen chloride (Cl) 103.0, C-Cl in COC(=O)c1cnc(C2(Cl)CC2)nc1 83.1